Calculated enthalpies of isomers (gas phase, 298.15 K):

C13H14F3OP (±1.2 kJ/mol):

isomer	relative enthalpy (kJ/mol)
CP(C)/C=C\C(=O)Cc1ccc(C(F)(F)F)cc1	6.4
CP(C)/C=C/C(=O)Cc1ccc(C(F)(F)F)cc1	0.0

C5H6N2O5 (±0.9 kJ/mol):

isomer	relative enthalpy (kJ/mol)
CC(=O)/C=N\OC(=O)C[N+](=O)[O-]	17.3
CC(=O)/C=N/OC(=O)C[N+](=O)[O-]	0.0

C14H12ClNO (±1.1 kJ/mol):

isomer	relative enthalpy (kJ/mol)
O/N=C(/Cc1ccccc1)c1ccc(Cl)cc1	8.3
O/N=C(\Cc1ccccc1)c1ccc(Cl)cc1	0.0

C5H6BrF3O (±1.9 kJ/mol):

isomer	relative enthalpy (kJ/mol)
O=C[C@H](Br)CCC(F)(F)F	0.0
O=CCC[C@H](Br)C(F)(F)F	7.9
FC(F)(F)O[C@H]1CC[C@@H]1Br	53.9